## Vibrations of CC#C/C(CP(C)C)=N/C, C8H14NP, computed (gas phase, harmonic)

Harmonic vibrations (cm^-1): 11, 38, 61, 103, 108, 124, 169, 193, 235, 242, 260, 272, 284, 328, 376, 403, 440, 543, 567, 681, 716, 729, 753, 786, 840, 908, 927, 967, 973, 1054, 1056, 1077, 1119, 1147, 1162, 1222, 1312, 1320, 1334, 1418, 1432, 1459, 1463, 1469, 1478, 1480, 1489, 1491, 1498, 1512, 1668, 2301, 3026, 3028, 3034, 3048, 3064, 3101, 3107, 3115, 3120, 3121, 3122, 3127, 3128, 3128
Zero-point energy: 528.0 kJ/mol
Entropy at 298.15 K (vibrations below 60 cm^-1 counted as 60): 483.7 J/(mol K)
Rotational constants (GHz): 1.330, 0.806, 0.570